**Heats of reaction (computed, gas phase, 298.15 K, ±3 kJ/mol)**

reaction	type	ΔH (kJ/mol)	Gibbs energy of reaction (kJ/mol)
NC(=O)c1cscn1 + O[N+](=O)[O-] (nitric acid) ⇌ NC(=O)c1ncsc1[N+](=O)[O-] + O (water)	nitration of the aromatic ring with nitric acid	-61	-57
NC(=O)c1cscn1 + ClCl (chlorine) ⇌ NC(=O)c1ncsc1Cl + Cl (hydrogen chloride)	chlorination of the aromatic ring	-90	-88
NC(=O)c1nc(Br)cs1 + O (water) ⇌ N (ammonia) + O=C(O)c1nc(Br)cs1	hydrolysis of the C(=O)-N bond	23	25
NC(=O)c1nc(Br)cs1 + Cl (hydrogen chloride) ⇌ NC(=O)c1nc(Cl)cs1 + Br (hydrogen bromide)	exchange of bromine for chlorine	4	4
NC(=O)c1nc(C(F)(F)F)cs1 + O[N+](=O)[O-] (nitric acid) ⇌ NC(=O)c1nc(C(F)(F)F)c([N+](=O)[O-])s1 + O (water)	nitration of the aromatic ring with nitric acid	-67	-60
NC(=O)c1nc(C(F)(F)F)cs1 + C (methane) ⇌ Cc1csc(C(N)=O)n1 + FC(F)F (fluoroform)	exchange of groups with methane	7	-2
NC(=O)c1nc(C2CC2)cs1 + [H][H] (hydrogen) ⇌ CC(C)c1csc(C(N)=O)n1	opening of the three-membered ring with hydrogen	-160	-127
NC(=O)c1nc(C2CC2)cs1 + C (methane) ⇌ Cc1nc(C2CC2)cs1 + NC=O (formamide)	exchange of groups with methane	40	27
NC(=O)c1nc(C=O)cs1 + C#N (hydrogen cyanide) ⇌ N#CC(O)c1csc(C(N)=O)n1	addition of hydrogen cyanide to the carbonyl group	-41	4
NC(=O)c1nc(C=O)cs1 + C (methane) ⇌ C=O (formaldehyde) + Cc1csc(C(N)=O)n1	exchange of groups with methane	40	33
NC(=O)c1nc(CO)cs1 + C (methane) ⇌ CO (methanol) + Cc1csc(C(N)=O)n1	exchange of groups with methane	17	8
NC(=O)c1nc(CO)cs1 + O (water) ⇌ N (ammonia) + O=C(O)c1nc(CO)cs1	hydrolysis of the C(=O)-N bond	20	21
NC(=O)c1nc(Cc2ccccc2)cs1 + C (methane) ⇌ Cc1ccccc1 (toluene) + Cc1csc(C(N)=O)n1	exchange of groups with methane	12	-2
NC(=O)c1nc(Cc2ccccc2)cs1 + ClCl (chlorine) ⇌ NC(=O)c1nc(Cc2cccc(Cl)c2)cs1 + Cl (hydrogen chloride)	chlorination of the aromatic ring	-123	-119
NC(=O)c1nc(F)cs1 + O[N+](=O)[O-] (nitric acid) ⇌ NC(=O)c1nc(F)c([N+](=O)[O-])s1 + O (water)	nitration of the aromatic ring with nitric acid	-82	-76
NC(=O)c1nc(F)cs1 + O (water) ⇌ N (ammonia) + O=C(O)c1nc(F)cs1	hydrolysis of the C(=O)-N bond	23	25